## Bond dissociation enthalpies, computed (isolated molecules, 298.15 K, ±0.4 kcal/mol)

### C=C(C)C(=O)CC(=O)SC

bond: radicals formed | bond dissociation enthalpy (kcal/mol)
- C-H: [CH]=C(C)C(=O)CC(=O)SC + hydrogen atom ([H]) | 111.0
- C-C: C=[C]C(=O)CC(=O)SC + methyl radical ([CH3]) | 100.6
- C-H: [CH2]SC(=O)CC(=O)C(=C)C + hydrogen atom ([H]) | 95.8
- C-C: C=[C]C + CSC(=O)C[C]=O | 94.8
- C-H: C=C(C)C(=O)[CH]C(=O)SC + hydrogen atom ([H]) | 94.7
- C-H: [CH2]C(=C)C(=O)CC(=O)SC + hydrogen atom ([H]) | 90.4
- C-S: C=C(C)C(=O)CC(=O)[S] + methyl radical ([CH3]) | 77.6
- C-C: C=C(C)[C]=O + [CH2]C(=O)SC | 77.0
- C-C: [CH2]C(=O)C(=C)C + CS[C]=O | 76.0
- C-S: C=C(C)C(=O)C[C]=O + C[S] | 75.5

### CCNC(=O)CBr

- N-H: CC[N]C(=O)CBr + hydrogen atom ([H]) | 109.1
- C-H: [CH2]CNC(=O)CBr + hydrogen atom ([H]) | 102.4
- C-N: ethyl radical ([CH2]C) + [NH]C(=O)CBr | 98.3
- C-N: CC[NH] + O=[C]CBr | 97.9
- C-H: CCNC(=O)[CH]Br + hydrogen atom ([H]) | 94.5
- C-H: C[CH]NC(=O)CBr + hydrogen atom ([H]) | 93.0
- C-C: CCN[C]=O + [CH2]Br | 86.8
- C-C: methyl radical ([CH3]) + [CH2]NC(=O)CBr | 83.9
- C-Br: [CH2]C(=O)NCC + bromine atom ([Br]) | 66.7

### CN(C)C1C=C1

- C-H: CN(C)C1[C]=C1 + hydrogen atom ([H]) | 101.8
- C-H: CN(C)[C]1C=C1 + hydrogen atom ([H]) | 97.1
- C-H: [CH2]N(C)C1C=C1 + hydrogen atom ([H]) | 92.5
- C-N: C[N]C + [CH]1C=C1 | 82.7
- C-N: methyl radical ([CH3]) + C[N]C1C=C1 | 75.1